# Bond strengths (calculated, gas phase, 298.15 K, machine-learned potential, ±1.9 kJ/mol)

## C=CC(SC#N)C(=C)C

bond	radicals formed	bond dissociation enthalpy (kJ/mol)
C-H	[CH]=C(C)C(C=C)SC#N + hydrogen atom ([H])	470.0
C-H	[CH]=CC(SC#N)C(=C)C + hydrogen atom ([H])	463.7
C-H	C=[C]C(SC#N)C(=C)C + hydrogen atom ([H])	448.5
C-S	C=CC([S])C(=C)C + [C]#N	427.2
C-C	C=[C]C(C=C)SC#N + methyl radical ([CH3])	414.5
C-H	[CH2]C(=C)C(C=C)SC#N + hydrogen atom ([H])	370.4
C-C	vinyl radical ([CH]=C) + C=C(C)[CH]SC#N	355.7
C-C	C=C[CH]SC#N + C=[C]C	345.5
C-H	C=C[C](SC#N)C(=C)C + hydrogen atom ([H])	330.7
C-S	C=C[CH]C(=C)C + N#C[S]	198.8

## NC=CCCO

bond	radicals formed	bond dissociation enthalpy (kJ/mol)
C-H	NC=[C]CCO + hydrogen atom ([H])	463.9
C-H	N[C]=CCCO + hydrogen atom ([H])	449.0
O-H	NC=CCC[O] + hydrogen atom ([H])	438.1
C-C	[CH]=CN + [CH2]CO	436.0
C-N	amino radical ([NH2]) + [CH]=CCCO	431.8
C-O	[CH2]CC=CN + hydroxyl radical ([OH])	406.7
C-H	NC=CC[CH]O + hydrogen atom ([H])	400.4
N-H	[NH]C=CCCO + hydrogen atom ([H])	361.9
C-H	NC=C[CH]CO + hydrogen atom ([H])	356.2
C-C	[CH2]C=CN + [CH2]O	297.9